## Bond lengths and angles (computed, gas phase, atoms numbered as in the SMILES, hydrogens last)

### C=C[C@H]1[C@@H](C#N)SC[C@@]2(O)CCC[C@H]12

bond	length (Å)
C1=C2	1.332
C2-C3	1.500
C3-C4	1.548
C4-C5	1.465
C5#N6	1.157
C4-S7	1.821
S7-C8	1.814
C8-C9	1.517
C9-O10	1.423
C9-C11	1.521
C11-C12	1.545
C12-C13	1.548
C13-C14	1.528
C14-C3	1.524
C14-C9	1.538

angle	value (degrees)
C1-C2-C3	123.8
C2-C3-C4	110.3
C2-C3-C14	111.9
C4-C3-C14	110.1
C3-C4-C5	111.0
C3-C4-S7	113.1
C5-C4-S7	109.7
C4-C5-N6	177.1
C4-S7-C8	98.2
S7-C8-C9	110.1
C8-C9-O10	110.3
C8-C9-C11	115.4
C8-C9-C14	112.0
O10-C9-C11	106.2

### CP(C)CC(=O)/C=C/C(=O)O

bond	length (Å)
C1-P2	1.832
P2-C3	1.840
P2-C4	1.869
C4-C5	1.495
C5=O6	1.217
C5-C7	1.494
C7=C8	1.335
C8-C9	1.480
C9=O10	1.205
C9-O11	1.347

angle	value (degrees)
C1-P2-C3	99.3
C1-P2-C4	100.1
C3-P2-C4	102.1
P2-C4-C5	113.3
C4-C5-O6	122.3
C4-C5-C7	116.7
O6-C5-C7	121.0
C5-C7-C8	121.3
C7-C8-C9	120.0
C8-C9-O10	125.6
C8-C9-O11	111.3
O10-C9-O11	123.1